## Bond lengths and angles of C=C[C@H]1N[C@H]1C=O, calculated (gas phase, atoms numbered as in the SMILES, hydrogens last)

| bond | length (Å) |
| --- | --- |
| C1=C2 | 1.333 |
| C2-C3 | 1.473 |
| C3-N4 | 1.461 |
| N4-C5 | 1.459 |
| C5-C6 | 1.480 |
| C6=O7 | 1.211 |
| C5-C3 | 1.508 |

| angle | value (degrees) |
| --- | --- |
| C1-C2-C3 | 122.3 |
| C2-C3-N4 | 120.8 |
| C2-C3-C5 | 122.0 |
| N4-C3-C5 | 58.9 |
| C3-N4-C5 | 62.2 |
| N4-C5-C6 | 118.5 |
| N4-C5-C3 | 59.0 |
| C6-C5-C3 | 118.5 |
| C5-C6-O7 | 123.3 |